Calculated electron affinities of radicals (gas phase, 298.15 K, from a machine-learned potential, ±2 kJ/mol):

| radical | anion | electron affinity (kJ/mol) |
| --- | --- | --- |
| NC(=O)SC1CC1[S] | NC(=O)SC1CC1[S-] | 216 |
| [NH]c1cccc(CCCN(C(N)=O)c2nsnc2OC(N)=O)c1 | [NH-]c1cccc(CCCN(C(N)=O)c2nsnc2OC(N)=O)c1 | 258 |
| NC(=O)c1[nH]c([O])nc1B(O)O | NC(=O)c1[nH]c([O-])nc1B(O)O | 273 |
| NC(=O)C1=C(COC(=O)c2cc3cccnc3o2)C=C[N]1 | NC(=O)c1[n-]ccc1COC(=O)c1cc2cccnc2o1 | 301 |
| [NH]C(=O)c1[nH]c(O)nc1B(O)O | [NH-]C(=O)c1[nH]c(O)nc1B(O)O | 308 |
| [NH]C(=O)SC1CC1S | [NH-]C(=O)SC1CC1S | 328 |
| [NH]C(=O)c1[nH]cnc1C(=O)O | [NH-]C(=O)c1[nH]cnc1C(=O)O | 335 |
| [NH]C(=O)c1[nH]ccc1COC(=O)c1cc2cccnc2o1 | [NH-]C(=O)c1[nH]ccc1COC(=O)c1cc2cccnc2o1 | 335 |
| [NH]C(=O)N(CCCc1cccc(N)c1)c1nsnc1OC(N)=O | [NH-]C(=O)N(CCCc1cccc(N)c1)c1nsnc1OC(N)=O | 338 |
| NC(=O)c1[nH]c(O)nc1B([O])O | NC(=O)c1[nH]c(O)nc1B([O-])O | 347 |
| [NH]C(=O)Oc1nsnc1N(CCCc1cccc(N)c1)C(N)=O | [NH-]C(=O)Oc1nsnc1N(CCCc1cccc(N)c1)C(N)=O | 375 |
| [NH]C(=O)Oc1cnns1 | [NH-]C(=O)Oc1cnns1 | 389 |
| NC(=O)c1[nH]cnc1C([O])=O | NC(=O)c1[nH]cnc1C(=O)[O-] | 395 |
| NC(=O)C1=C(C(=O)O)N=C[N]1 | NC(=O)c1[n-]cnc1C(=O)O | 398 |